Acidities, computed (gas phase, 298.15 K, ±0.02 eV)

N#CC1CCC(=O)C(S)C1:

ion formed: atom | deprotonation enthalpy (eV)
N#CC1CCC(=O)C([S-])C1: S | 14.377
N#CC1CCC(=O)[C-](S)C1: C | 14.971
N#CC1C[CH-]C(=O)C(S)C1: C | 15.121
N#C[C-]1CCC(=O)C(S)C1: C | 15.602

Nc1ccncc1C1CC1:

[NH-]c1ccncc1C1CC1: N | 15.505

CS(=O)(=O)CNC(=O)Cc1ccccc1:

CS(=O)(=O)C[N-]C(=O)Cc1ccccc1: N | 14.719
CS(=O)(=O)CNC(=O)[CH-]c1ccccc1: C | 14.919
[CH2-]S(=O)(=O)CNC(=O)Cc1ccccc1: C | 15.562
CS(=O)(=O)[CH-]NC(=O)Cc1ccccc1: C | 15.664

C=CC(OC(C)=O)OC(C)=O:

C=CC(OC([CH2-])=O)OC(C)=O: C | 15.670

CSc1cc(NC(=O)c2nnn[nH]2)ccc1OC(C)N:

CSc1cc(NC(=O)c2nnn[n-]2)ccc1OC(C)N: N | 13.856
CSc1cc([N-]C(=O)c2nnn[nH]2)ccc1OC(C)N: N | 14.323

CC(=O)Oc1nc(C2CC2)cs1:

[CH2-]C(=O)Oc1nc(C2CC2)cs1: C | 15.251

O=[N+]([O-])CC=Cc1cccc(C2CC2)c1:

O=[N+]([O-])[CH-]C=Cc1cccc(C2CC2)c1: C | 14.582

CCCC1CC(C(C)=O)SCC1NOC(=O)c1ncns1:

CCCC1C[C-](C(C)=O)SCC1NOC(=O)c1ncns1: C | 15.166
CCCC1CC(C(C)=O)SCC1[N-]OC(=O)c1ncns1: N | 15.279
[CH2-]C(=O)C1CC(CCC)C(NOC(=O)c2ncns2)CS1: C | 15.389

COC(=O)COc1cccc(-c2ccccc2)c1:

COC(=O)[CH-]Oc1cccc(-c2ccccc2)c1: C | 15.644

CC(=O)NCC[N+](C)(C)[O-]:

CC(=O)[N-]CC[N+](C)(C)[O-]: N | 15.261
[CH2-]C(=O)NCC[N+](C)(C)[O-]: C | 16.016

N#CCC(=O)CC(O)C(N)=O:

N#C[CH-]C(=O)CC(O)C(N)=O: C | 14.026
N#CCC(=O)[CH-]C(O)C(N)=O: C | 14.511
N#CCC(=O)CC(O)C([NH-])=O: N | 14.745
N#CCC(=O)CC([O-])C(N)=O: O | 14.798
N#CCC(=O)C[C-](O)C(N)=O: C | 15.440

N#CC1C=CC=CC=C1:

N#C[C-]1C=CC=CC=C1: C | 15.175